Calculated isomers (isolated molecules, 298.15 K)

**C12H17NO2 (±0.7 kcal/mol)**

isomer                         enthalpy above the lowest of these (kcal/mol)
CC(=O)OCNc1cccc(C(C)C)c1       0.0
CN(C)C[C@@H](Cc1ccccc1)C(=O)O  6.9
COc1ccc(C/C(O)=C/N(C)C)cc1     42.5

**C9H11NO2 (±0.2 kcal/mol)**

isomer                         enthalpy above the lowest of these (kcal/mol)
COC(=O)[C@@H]1CCC=C[C@H]1C#N   0.0
COC(=O)[C@@H]1CCC=C[C@@H]1C#N  0.5

**C16H16N2O (±0.3 kcal/mol)**

isomer                            enthalpy above the lowest of these (kcal/mol)
C(=N\c1ccccc1)/c1ccc2c(c1)CCOCN2  0.0
C(=N/c1ccccc1)/c1ccc2c(c1)CCOCN2  4.3

**C10H12S (±0.2 kcal/mol)**

isomer                 enthalpy above the lowest of these (kcal/mol)
C=C(C)/C=C(\C)c1cccs1  0.0
C=C(C)/C=C(/C)c1cccs1  1.6

**C5H10ClNO2S (±0.5 kcal/mol)**

isomer                      enthalpy above the lowest of these (kcal/mol)
O=S(=O)(CCl)NCC1CC1         0.0
CS(=O)(=O)[C@@H]1CCN(Cl)C1  3.1

**C10H16O (±0.5 kcal/mol)**

isomer                       enthalpy above the lowest of these (kcal/mol)
C=C[C@@H]1CCC[C@H](C2CC2)O1  0.0
C#C[C@@H](CCC)CCC(C)=O       0.2
C=CC[C@@H](CC=O)C1CCC1       1.4
CC#CC[C@@H](CC=O)C(C)C       3.6
C=CCC[C@@H](CC=O)C1CC1       4.0
C#C[C@@H]1CCC[C@H](C(C)C)O1  5.6
CC#CC[C@@H](CO)C1CCC1        20.1
C#CCC[C@@H](CO)C1CCC1        25.6

**C9H9NSi (±0.5 kcal/mol)**

isomer                    enthalpy above the lowest of these (kcal/mol)
N#Cc1cccc(/C=C/[SiH3])c1  0.0
N#C/C=C/c1cccc([SiH3])c1  0.8

**C11H15N5S (±0.3 kcal/mol)**

isomer                                   enthalpy above the lowest of these (kcal/mol)
CC(C)[C@@]1(C)CN[C@@H](S)c2nnc(C#N)nc21  0.0
CC(C)[C@@]1(C)CN[C@H](S)c2nnc(C#N)nc21   1.0